## Reaction enthalpies from bond strengths, computed (gas phase, 298.15 K, bond dissociation enthalpies in kcal/mol, from a machine-learned potential, ±0.5 kcal/mol)

COc1cocc1N + C -> CN + COc1ccoc1
Broken: N-C in COc1cocc1N 108.2, C-H in C 104.7
Formed: N-C in CN 84.2, C-H in COc1ccoc1 121.1
ΔH = 212.9 - 205.3 = 7.6 kcal/mol